# Calculated isomers of C15H17BrN2O2S (isolated molecules, 298.15 K, from a machine-learned potential, ±0.013 eV)

isomer: relative enthalpy (eV)
O/N=C/[C@@H]1CC[C@@H]2S[C@@H]2[C@@H]1/N=C\c1ccccc1[C@H](O)Br: 0.000
O/N=C/[C@@H]1CC[C@H]2S[C@@H]2[C@H]1/N=C/c1ccccc1[C@@H](O)Br: 0.678
O/N=C/[C@@H]1CC[C@@H]2S[C@H]2[C@H]1/N=C/c1ccccc1[C@@H](O)Br: 0.781
O/N=C/[C@@H]1CC[C@@H]2S[C@H]2[C@H]1/N=C/c1ccccc1[C@H](O)Br: 0.926